# Computed electron affinities of radicals (isolated molecules, 298.15 K, ±0.02 eV)

radical: anion, electron affinity (eV)
[O]C(=O)CCSSC[SiH3]: O=C([O-])CCSSC[SiH3], 3.857
O=C(O)[CH]CSSC[SiH3]: O=C(O)[CH-]CSSC[SiH3], 2.314
[C]#CCCC(C)S(C)(=O)=O: [C-]#CCCC(C)S(C)(=O)=O, 3.481
C#CCC[C](C)S(C)(=O)=O: C#CCC[C-](C)S(C)(=O)=O, 1.929
C#CCCC(C)S([CH2])(=O)=O: C#CCCC(C)S([CH2-])(=O)=O, 2.368
O=C1[N]C(c2ccc(Cl)cc2)C1CO: O=C1[N-]C(c2ccc(Cl)cc2)C1CO, 3.411
O=C1NC(c2ccc(Cl)cc2)[C]1CO: O=C1NC(c2ccc(Cl)cc2)[C-]1CO, 2.381
[O]CC1C(=O)NC1c1ccc(Cl)cc1: O=C1NC(c2ccc(Cl)cc2)C1C[O-], 2.648
C=CC1CCC([NH])CC1: C=CC1CCC([NH-])CC1, 0.935
[CH2]C(=O)Nc1cccc2cc(O)[nH]c12: [CH2-]C(=O)Nc1cccc2cc(O)[nH]c12, 2.357
CC(=O)[N]c1cccc2cc(O)[nH]c12: CC(=O)[N-]c1cccc2cc(O)[nH]c12, 2.787
CC(=O)Nc1cccc2cc([O])[nH]c12: CC(=O)Nc1cccc2cc([O-])[nH]c12, 2.328
CC(=O)Nc1cccc2c1[N]C(O)=C2: CC(=O)Nc1cccc2cc(O)[n-]c12, 2.629
[CH2]S(=O)(=O)c1ccc2ccc(C#N)nc2c1: [CH2-]S(=O)(=O)c1ccc2ccc(C#N)nc2c1, 2.841
CC(CC(C)(C)C)OC(=O)[CH]c1ccccc1: CC(CC(C)(C)C)OC(=O)[CH-]c1ccccc1, 2.073
[NH]C(=O)c1cc(CO)no1: [NH-]C(=O)c1cc(CO)no1, 3.558
NC(=O)c1cc(C[O])no1: NC(=O)c1cc(C[O-])no1, 2.502
COC([CH]C(=O)O)=NCC(F)(F)F: COC([CH-]C(=O)O)=NCC(F)(F)F, 2.937
COC(CC([O])=O)=NCC(F)(F)F: COC(CC(=O)[O-])=NCC(F)(F)F, 4.061